Isomers (computed, gas phase, 298.15 K)

C9H15N5O3S2 (±1.2 kJ/mol)

isomer                                       ΔH relative to the lowest isomer listed (kJ/mol)
CC(=O)N[C@@H]1COCN[C@H]1S[C@H](N)c1onnc1S    0.0
CC(=O)N[C@@H]1COCN[C@@H]1S[C@H](N)c1onnc1S   4.5
CC(=O)N[C@@H]1COCN[C@@H]1S[C@@H](N)c1onnc1S  7.8
CC(=O)N[C@@H]1COCN[C@H]1S[C@@H](N)c1onnc1S   5.3

C8H6F3NO2 (±3 kJ/mol)

isomer                                ΔH relative to the lowest isomer listed (kJ/mol)
O=[N+]([O-])Cc1ccc(C(F)(F)F)cc1       298.8
O/N=C/c1ccc(OC(F)(F)F)cc1             206.4
Cc1cc(C(F)(F)F)ccc1[N+](=O)[O-]       299.9
O=[N+]([O-])[C@@H](c1ccccc1)C(F)(F)F  319.1
NC(=O)c1ccc(OC(F)(F)F)cc1             0.0

C7H11FSi (±0.8 kJ/mol)

isomer                 ΔH relative to the lowest isomer listed (kJ/mol)
FC/C=C/C=C\C=C\[SiH3]  6.4
FC/C=C/C=C/C=C\[SiH3]  6.6
FC/C=C/C=C/C=C/[SiH3]  0.0
FC/C=C/C=C\C=C/[SiH3]  13.5

C10H7ClN2O4 (±1.1 kJ/mol)

isomer                                             ΔH relative to the lowest isomer listed (kJ/mol)
O=C1NC(=O)[C@@H](c2ccc(Cl)cc2)[C@@H]1[N+](=O)[O-]  0.0
O=C1NC(=O)[C@@H]([N+](=O)[O-])[C@H]1c1ccc(Cl)cc1   0.4

C13H16FNO (±1.1 kJ/mol)

isomer                                 ΔH relative to the lowest isomer listed (kJ/mol)
CC(=O)N[C@@H]1CC[C@@H](c2ccc(F)cc2)C1  0.0
CC(=O)N[C@@H]1CC[C@H](c2ccc(F)cc2)C1   0.1

C7H6ClNO2S (±0.9 kJ/mol)

isomer                 ΔH relative to the lowest isomer listed (kJ/mol)
O=C(Cc1cccs1)O/N=C\Cl  0.0
O=C(Cc1cccs1)O/N=C/Cl  9.9